Computed heats of reaction (isolated molecules, 298.15 K, ±0.5 kcal/mol)

reaction,reaction enthalpy (kcal/mol),Gibbs energy of reaction (kcal/mol)
NC=CC1CC1Cl + chlorine (ClCl) = NC=CC1(Cl)CC1Cl + hydrogen chloride (Cl),-28.6,-27.8
NC=CC1CC1Cl + water (O) = NCC(O)C1CC1Cl,-7.2,4.8
NC=CC1CC1Cl + hydrogen ([H][H]) = CC(C=CN)CCl,-37.1,-28.8
NC=CC1CC1Cl = NC=CC1=CC1 + hydrogen chloride (Cl),31.6,20.7
O=C(O)C=CC1CC1 + water (O) = O=C(O)C(O)CC1CC1,-8.4,3.1
O=C(O)C=CC1CC1 = vinylcyclopropane (C=CC1CC1) + carbon dioxide (O=C=O),-2.9,-13.5
O=C(O)C=CC1CC1 + chlorine (ClCl) = O=C(O)C=CC1(Cl)CC1 + hydrogen chloride (Cl),-27.2,-26.6
O=C(O)C=CC1CC1 + methane (C) = acrylic acid (C=CC(=O)O) + methylcyclopropane (CC1CC1),6.8,4.9
OC1CC1C=CBr + hydrogen ([H][H]) = OCCCC=CBr,-35.9,-27.6
OC1CC1C=CBr + bromine (BrBr) = OC1CC1C(Br)C(Br)Br,-25.9,-13.8
OC1CC1C=CBr = O=C1CC1C=CBr + hydrogen ([H][H]),29.7,20.7
OC1CC1C=CBr + hydrogen ([H][H]) = OC1CC1CCBr,-30.1,-21.3